# Isomers, calculated (gas phase, 298.15 K, from a machine-learned potential, ±1 kJ/mol)

## C6H11NO

isomer                   enthalpy above the lowest of these (kJ/mol)
CC[C@@H]1C[C@@H]1C(N)=O  4
CC[C@@H]1C[C@H]1C(N)=O   0

## C15H25F3N2O2

isomer                                                enthalpy above the lowest of these (kJ/mol)
FC(F)(F)O[C@@H]1CC[C@@H]2[C@H]1CCO[C@@H]2NCN1CCCCC1   12
FC(F)(F)O[C@@H]1CC[C@@H]2[C@@H]1CCO[C@@H]2NCN1CCCCC1  10
FC(F)(F)O[C@@H]1CC[C@H]2[C@@H]1CCO[C@@H]2NCN1CCCCC1   2
FC(F)(F)O[C@@H]1CC[C@@H]2[C@@H]1CCO[C@H]2NCN1CCCCC1   0